## Computed geometry (gas phase, Å, at the energy minimum)

### N#CC[C@H](N)C(=O)NCBr, C5H8BrN3O

Rotational constants (GHz): 2.478, 0.336, 0.329

18
C5H8BrN3O
N 1.2504 -0.8155 -0.6969
C -0.1148 -0.3311 -0.8246
C -0.4276 0.7099 0.2500
C -1.2056 -1.4100 -0.7863
H 1.5334 -1.3015 -1.5374
H -2.1872 -0.9546 -0.8953
H -1.1898 -1.9225 0.1763
N -0.7435 -3.1323 -2.7002
N 0.6625 1.3934 0.6957
H 1.3266 -1.4767 0.0673
Br 0.8255 1.4153 3.5209
C -0.9820 -2.3853 -1.8504
H 1.5585 1.0251 0.4149
H 1.3220 3.0604 1.7292
H -0.1838 0.1927 -1.7806
C 0.5580 2.2961 1.7745
O -1.5614 0.9266 0.6282
H -0.4409 2.7101 1.8147

### C=C/C=C\CO[C@H](C=C)C1CC1, C11H16O

Rotational constants (GHz): 1.126, 0.575, 0.518

28
C11H16O
C -0.4768 -0.0518 -0.9347
C 1.7059 0.5320 1.8818
H -3.5791 1.4187 -1.4854
H 1.1399 -0.0746 4.4476
H -1.8150 -1.7601 -0.5760
H -1.7040 3.0460 -1.9260
H 2.7692 -0.2009 -1.1274
H -0.6120 -3.4067 -1.9037
C 1.8522 -0.1992 -0.5395
H -2.8002 0.9646 0.0951
H 2.2704 1.7795 0.3036
H -1.5237 0.6739 -2.7099
H 1.1016 -1.5683 1.7748
C 1.0026 -0.8903 3.7500
C -2.6667 1.3107 -0.9199
C 1.9700 0.7782 0.5885
H 1.8266 1.3423 2.5931
C -0.2435 -2.3957 -1.8098
C 1.2527 -0.7310 2.4442
O 0.8238 0.1834 -1.4474
H 0.6669 -2.1353 -2.3315
C -0.8960 -1.4901 -1.0847
C -1.4324 0.8611 -1.6489
H -0.5014 0.2123 0.1316
C -1.5463 2.2796 -1.1835
H -0.9254 2.5705 -0.3486
H 1.6824 -1.2151 -0.1799
H 0.6582 -1.8337 4.1464

### NNc1cc(OC(F)(F)F)c2cc(NO)c(CCO)c(NN)c2c1, C13H16F3N5O3

Rotational constants (GHz): 0.295, 0.177, 0.121

40
C13H16F3N5O3
C -2.5872 0.9509 3.1560
H -2.6062 0.9036 0.0271
C -1.6173 0.6147 -0.2853
H 2.8683 0.3156 0.7130
O -1.4211 -2.6948 -3.1298
H 2.3205 2.0049 4.9537
C -0.0782 -2.3638 -3.4698
C 0.9398 -0.2231 -1.0946
C 0.4066 1.4773 2.7415
O -3.7332 0.2215 -1.8870
H -2.4997 -0.9496 -2.8424
N 2.2397 -0.6962 -1.4239
H -0.6841 -0.3976 -4.0301
H 2.3383 -0.8274 -2.4169
C -0.5224 0.7500 0.5987
H 1.0276 -0.5712 -3.7792
C -0.1206 -0.3156 -1.9724
N 2.7993 2.3131 4.1196
H 0.6225 -2.8524 -2.7878
F -2.6441 -0.3207 2.7682
H 1.6986 -2.4607 -0.6128
H 0.2383 1.9084 3.7160
C -0.6517 1.2940 1.8941
N -2.4642 0.0009 -2.4879
C -1.4170 0.1086 -1.5408
F -3.8181 1.4189 3.2606
C 1.7024 1.1087 2.3185
N 2.5605 -1.9649 -0.8239
H 3.0029 -1.7773 0.0662
H -1.5096 -3.6470 -3.0773
H 3.6752 1.2426 2.6911
H -4.0634 0.9876 -2.3612
O -1.9253 1.7318 2.2825
H 2.3088 3.1223 3.7523
C 0.0563 -0.8542 -3.3731
C 0.7773 0.3523 0.2043
N 2.7958 1.2577 3.1812
C 1.8744 0.5572 1.0658
H 0.1465 -2.6884 -4.4887
F -2.0362 0.9620 4.3744

### O=S(=O)(N[C@H]1CCCCc2cc[nH]c2N1)[C@H]1CC[C@@H]2CCC[C@@H]21, C17H27N3O2S

Rotational constants (GHz): 0.567, 0.121, 0.112

50
C17H27N3O2S
H 6.2492 -0.6764 -1.8709
H 1.9094 -1.8668 -0.6344
N 4.2404 -0.9937 -1.2163
C 2.8966 -0.7754 2.9540
C -4.2455 -0.0778 -0.7892
C 5.5625 -0.6776 -1.0440
H 2.9571 -0.9211 4.0344
H 1.0316 1.6871 1.2664
H -1.1018 0.8689 -1.5761
C -3.9276 -0.9327 -2.0228
C -4.6317 2.2298 -0.1720
H -5.0795 1.4204 -2.1114
H -5.0003 3.2192 -0.4394
H 4.5299 0.6070 2.7182
H -2.8410 2.4871 -1.3285
N 2.2249 -1.2580 0.1106
H 3.8030 -1.2373 -2.0855
C 4.2935 -0.4264 2.4394
C 5.7536 -0.4188 0.2878
C -1.8461 0.1006 -1.3577
C 1.7519 0.8674 1.2803
C 3.5946 -0.9673 0.0002
O -1.7464 -2.2441 -0.1588
C -2.8942 0.5591 -0.3363
H 2.7157 1.2849 0.9880
H 6.6880 -0.1399 0.7455
C -3.1234 2.0804 -0.3528
H 2.0556 1.1516 3.3574
H 0.8615 -0.0668 3.0109
C 1.8416 0.3058 2.6992
H -2.0952 -0.9711 -3.2607
H -2.6221 0.2380 0.6678
O 0.0123 -1.6538 -1.8137
H -4.6609 -0.6893 0.0104
H 2.5826 -1.7236 2.5224
C -2.6515 -0.3128 -2.5964
H -3.7339 -1.9625 -1.7295
H -2.5329 2.5980 0.4020
H -4.9035 2.0398 0.8687
H -4.7451 -0.9325 -2.7436
H 5.0229 -1.0472 2.9650
H 1.2568 0.4301 -0.7514
C 1.3184 -0.1128 0.2000
C -5.1726 1.1165 -1.0643
H -6.2202 0.8794 -0.8851
H -2.8875 0.5970 -3.1523
N -0.0306 -0.5983 0.4756
C 4.5093 -0.6052 0.9637
S -0.8844 -1.2707 -0.7572
H -0.0851 -1.2084 1.2826